Geometry, computed (gas phase, Å, at the energy minimum)

**COc1cc(Oc2cc3cc[nH]c3cn2)ccc1C(C)(C)C, C18H20N2O2**

Rotational constants (GHz): 0.785, 0.124, 0.116

42
COc1cc(Oc2cc3cc[nH]c3cn2)ccc1C(C)(C)C
N 1.469 -2.283 -0.149
H 2.557 -5.428 -2.700
C 2.463 -1.393 -0.148
O 2.351 -0.314 0.688
C 1.106 0.242 0.892
H 4.813 -5.031 -3.696
O -1.879 1.309 -0.941
C -1.344 1.554 1.355
H -2.703 3.364 -0.262
C -0.419 1.326 2.369
H -1.944 4.235 1.076
H 0.494 0.103 -1.147
H -0.632 1.345 -2.599
H -1.380 -0.231 -2.240
C 4.804 -3.146 -2.533
H -3.702 4.065 1.016
C -3.852 1.348 1.279
H -2.798 1.774 3.746
C 2.736 -3.579 -1.667
H -2.371 1.103 -2.871
H -2.024 3.333 3.415
H 0.773 -4.074 -0.891
H -3.768 3.154 3.238
H -3.853 1.072 0.229
C -1.532 0.850 -2.231
C 3.637 -1.495 -0.875
H 5.749 -2.692 -2.769
C 0.796 0.676 2.162
H -4.789 1.860 1.505
C -2.671 2.265 1.623
C -2.757 3.561 0.805
H -0.643 1.657 3.371
C 0.226 0.452 -0.163
C -0.985 1.094 0.068
C 1.594 -3.368 -0.906
C 3.788 -2.639 -1.662
H 1.491 0.510 2.971
N 3.100 -4.609 -2.506
C -2.812 2.650 3.097
H 4.383 -0.718 -0.812
H -3.812 0.437 1.878
C 4.344 -4.340 -3.017

**COc1cc(Oc2ccccc2)[nH]c1C(=O)OCCN, C14H16N2O4**

Rotational constants (GHz): 0.766, 0.147, 0.136

36
COc1cc(Oc2ccccc2)[nH]c1C(=O)OCCN
H -3.101 -1.391 -0.761
H 3.415 0.668 -6.026
O 1.600 0.830 2.491
C 1.032 2.052 -4.062
H -3.729 -2.063 0.760
C 2.727 0.788 -5.201
C -1.679 0.631 4.982
H -0.041 1.824 4.225
H 0.426 0.212 4.804
C 0.322 -0.304 0.887
H -2.913 -0.899 5.540
C 1.788 -0.028 -3.154
H -2.419 1.238 4.448
O -0.526 0.248 2.972
H -2.135 -1.155 4.133
N 1.344 -0.271 -0.042
N -2.028 -0.782 5.068
O -1.901 -1.243 0.924
C 0.548 0.311 2.178
H 2.238 0.153 0.137
C 1.908 1.911 -5.130
H 0.394 2.922 -3.996
C -0.728 -1.000 0.304
H 0.282 1.197 -2.232
C 2.671 -0.187 -4.215
H 3.299 -1.065 -4.250
H -2.466 -2.934 -0.138
C 0.964 1.085 -3.063
O 1.797 -1.044 -2.212
C 0.955 -0.915 -1.158
C -0.348 0.782 4.294
H 1.954 2.668 -5.899
H -0.888 -1.935 -1.740
C -0.331 -1.388 -1.001
H -1.585 1.033 5.991
C -2.846 -1.950 0.140

**COc1cc(Oc2cnon2)cc(S(C)(=O)=O)c1[Si](C)(C)C, C13H18N2O5SSi**

Rotational constants (GHz): 0.389, 0.150, 0.115

40
COc1cc(Oc2cnon2)cc(S(C)(=O)=O)c1[Si](C)(C)C
H -2.707 0.972 1.278
O 0.645 0.472 3.414
C 0.322 0.255 -0.967
H -0.431 -2.134 2.902
H -5.571 2.490 -2.202
C 3.255 0.709 1.420
H 4.263 0.368 1.662
C -0.871 0.692 -1.549
H 2.230 -2.389 -0.883
O -1.764 1.053 3.404
N -2.890 1.144 -3.502
H 0.621 -0.342 -3.574
H 3.325 1.395 0.574
C 1.343 0.336 -3.119
O -3.708 1.495 -4.554
C -1.140 -1.443 3.343
N -4.867 2.070 -4.113
C 2.957 -1.756 -0.373
H 2.333 0.131 -3.512
C -1.966 0.903 -0.731
H -1.116 -1.511 4.429
Si 2.165 -0.737 0.990
C -1.876 0.723 0.636
H 1.738 -1.587 3.339
O -3.198 1.368 -1.157
H 2.855 1.251 2.275
H 1.068 1.368 -3.342
H 1.507 -2.861 2.112
C 2.088 -1.979 2.390
C 0.465 -0.040 0.406
S -0.689 0.219 2.951
H 3.117 -2.320 2.528
H -0.939 0.874 -2.605
C -4.788 2.088 -2.819
C -0.676 0.267 1.170
H 3.452 -1.144 -1.122
H 3.701 -2.411 0.086
H -2.147 -1.614 2.972
C -3.546 1.505 -2.437
O 1.438 0.120 -1.721

**COc1cc(Oc2ncncc2P(C)C)ncn1, C11H13N4O2P**

Rotational constants (GHz): 0.806, 0.202, 0.178

31
COc1cc(Oc2ncncc2P(C)C)ncn1
H 3.667 -4.433 1.687
H 2.707 -4.215 3.159
N 0.050 -1.590 0.030
H 0.693 0.131 -4.200
C 2.024 -0.856 1.164
O 3.332 -2.458 2.241
H 4.452 -3.835 3.177
C -1.218 2.184 -2.589
H -1.761 0.620 1.361
H -1.964 2.933 -2.820
N -0.672 1.565 -3.646
N 0.670 0.292 -2.149
P -1.549 2.751 0.205
H -0.277 -3.612 0.104
C 3.545 -3.831 2.584
C -2.967 3.640 -0.548
C -2.465 1.349 0.966
N 1.447 -3.177 1.135
H -2.618 4.466 -1.165
O 0.560 0.656 0.118
C 0.386 -2.814 0.409
H -3.554 4.063 0.267
C 2.251 -2.190 1.508
C 0.894 -0.636 0.414
C 0.107 0.923 -1.143
H -3.056 1.739 1.794
H -3.124 0.858 0.251
C -0.881 1.905 -1.270
H 2.690 -0.062 1.459
H -3.609 2.987 -1.140
C 0.240 0.646 -3.364

**COc1cc(P(C)C)c(S)cc1O, C9H13O2PS**

Rotational constants (GHz): 0.806, 0.480, 0.318

26
COc1cc(P(C)C)c(S)cc1O
H 0.013 3.885 0.188
C -0.182 2.822 0.328
P 1.381 1.929 -0.018
H -4.008 -1.598 1.092
C -0.823 -1.530 0.448
C 0.145 -2.529 0.301
H -0.485 2.671 1.363
S 3.539 -0.523 -0.351
C 1.826 -0.834 -0.023
H 2.230 1.505 -2.250
C 0.866 0.179 0.097
O -2.083 -2.005 0.689
C 1.461 -2.179 0.075
H 1.651 3.167 -2.086
H 0.487 1.838 -2.302
H 2.202 -2.962 -0.006
H -1.148 -3.867 0.575
C -0.463 -0.198 0.350
H 3.564 0.712 0.176
H -3.231 -0.416 0.016
C -3.097 -1.041 0.899
H -1.219 0.563 0.465
C 1.434 2.126 -1.845
O -0.201 -3.836 0.399
H -0.995 2.530 -0.339
H -2.863 -0.412 1.760

**COc1cc(P(C)C)cc(SC)c1Oc1ccccc1, C16H19O2PS**

Rotational constants (GHz): 0.460, 0.180, 0.150

39
COc1cc(P(C)C)cc(SC)c1Oc1ccccc1
H -4.175 -1.635 2.072
H -1.802 -1.222 2.246
H 3.910 -2.356 -4.215
H 4.377 0.178 -0.775
P -3.912 0.449 0.840
H -3.574 2.857 0.940
C -1.462 1.008 -0.298
O 2.009 -0.076 0.092
H -0.853 1.885 -2.846
C 2.447 -0.687 -1.062
H -2.050 1.675 -0.912
H 1.547 -2.739 -3.583
H -4.982 2.363 1.879
H 1.611 -0.154 3.654
C 0.033 -0.756 1.265
H 0.611 2.889 -2.950
C -3.951 2.109 1.637
S 0.931 -1.952 2.203
H 2.694 -1.558 3.710
C -1.347 -0.625 1.469
C -0.118 2.454 -2.275
C 1.638 -1.506 -1.838
C 0.654 0.008 0.285
H -0.621 3.246 -1.719
H 2.794 -0.425 2.343
C 2.127 -0.900 3.055
C -2.101 0.245 0.692
C 2.175 -2.102 -2.976
H 5.333 -0.901 -2.800
C 4.300 -1.073 -2.535
C -4.293 -0.578 2.308
H -3.348 2.133 2.545
C 3.777 -0.467 -1.401
C 3.501 -1.890 -3.331
C -0.092 0.911 -0.490
O 0.616 1.609 -1.408
H 0.609 -1.680 -1.557
H -3.674 -0.326 3.169
H -5.339 -0.410 2.566